Computed tautomers (gas phase, 298.15 K, ±0.7 kcal/mol):

tautomer A	tautomer B	ΔH (A to B) (kcal/mol)	ΔG (A to B) (kcal/mol)
O=CC1=COC(=CN=O)N1	O=Cc1coc(C=NO)n1	-18.8	-19.5
O=Cc1coc(CN=O)n1	O=Cc1coc(C=NO)n1	-16.0	-15.6
O=CC1=COC(=C=NO)N1	O=Cc1coc(C=NO)n1	-44.5	-43.6
O=C1N=NNC1=CNC1CCCC1NO	ONC1CCCC1N=Cc1[nH]nnc1O	-6.5	-5.7
ONC1CCCC1N=CC1N=NN=C1O	ONC1CCCC1N=Cc1[nH]nnc1O	-22.4	-21.9
O=c1[nH][nH]nc1C=NC1CCCC1NO	ONC1CCCC1N=Cc1[nH]nnc1O	-12.7	-11.8
ONC1CCCC1N=Cc1nn[nH]c1O	ONC1CCCC1N=Cc1[nH]nnc1O	3.4	3.2
C=C(O)OCCCBr	CC(=O)OCCCBr	-25.8	-26.3
CC=C(O)C=CCS(C)(=O)=O	CCC(=O)C=CCS(C)(=O)=O	-7.7	-8.4
CC(O)=NC1=CC(=C(C)C)N=C(C(C)C)N1	CC(=O)Nc1cc(C(C)C)nc(C(C)C)n1	-33.5	-33.1
CC(=O)NC1=CC(C(C)C)=NC(=C(C)C)N1	CC(=O)Nc1cc(C(C)C)nc(C(C)C)n1	-26.0	-25.0
CC(=O)NC1=CC(=C(C)C)N=C(C(C)C)N1	CC(=O)Nc1cc(C(C)C)nc(C(C)C)n1	-22.4	-21.6
CC(O)=Nc1cc(C(C)C)nc(C(C)C)n1	CC(=O)Nc1cc(C(C)C)nc(C(C)C)n1	-6.4	-7.3
COC(=O)COC(S)=CC=O	COC(=O)COC(=S)CC=O	-9.4	-8.7
COC(O)=COC(S)=CC=O	COC(=O)COC(=S)CC=O	-33.8	-34.3
COC(O)=COC(=S)C=CO	COC(=O)COC(=S)CC=O	-23.1	-24.2
COC(=O)COC(=S)C=CO	COC(=O)COC(=S)CC=O	2.8	1.8
OC(Cc1cccs1)=C(O)c1ccncc1	O=C(Cc1cccs1)C(O)c1ccncc1	-6.7	-6.9
O=C(Cc1cccs1)C(=O)C1C=CNC=C1	O=C(Cc1cccs1)C(O)c1ccncc1	-20.4	-19.8
O=C(c1ccncc1)C(O)Cc1cccs1	O=C(Cc1cccs1)C(O)c1ccncc1	1.0	0.6
O=C(Cc1cccs1)C(O)=C1C=CNC=C1	O=C(Cc1cccs1)C(O)c1ccncc1	-10.0	-10.4